## Calculated proton affinities (isolated molecules, 298.15 K, machine-learned potential, ±0.5 kcal/mol)

### COC(=O)c1coc(OC(C)=O)n1

ion formed: atom; proton affinity (kcal/mol)
COC(=O)c1coc(OC(C)=O)[nH+]1: N; 218.8
COC(=[OH+])c1coc(OC(C)=O)n1: O; 206.8
C[OH+]C(=O)c1coc(OC(C)=O)n1: O; 188.3

### COC(=O)c1coc(OC)n1

COC(=O)c1coc(OC)[nH+]1: N; 217.6
COC(=[OH+])c1coc(OC)n1: O; 207.8
COc1nc(C(=O)[OH+]C)co1: O; 188.5
COC(=O)c1coc([OH+]C)n1: O; 165.8

### COC(=O)c1coc(S(C)(=O)=O)n1

COC(=O)c1coc(S(C)(=O)=O)[nH+]1: N; 206.3
COC(=[OH+])c1coc(S(C)(=O)=O)n1: O; 198.5
COC(=O)c1coc(S(C)(=O)=[OH+])n1: O; 188.0
C[OH+]C(=O)c1coc(S(C)(=O)=O)n1: O; 180.6

### COC(=O)c1coc(S)n1

COC(=O)c1coc(S)[nH+]1: N; 213.9
COC(=[OH+])c1coc(S)n1: O; 205.5
C[OH+]C(=O)c1coc(S)n1: O; 187.0
COC(=O)c1coc([SH2+])n1: S; 170.0

### COC(=O)c1nc(C(=O)O)co1

COC(=O)c1[nH+]c(C(=O)O)co1: N; 208.9
COC(=O)c1nc(C(O)=[OH+])co1: O; 196.8
COC(=[OH+])c1nc(C(=O)O)co1: O; 195.8
C[OH+]C(=O)c1nc(C(=O)O)co1: O; 177.8
COC(=O)c1nc(C(=O)[OH2+])co1: O; 177.1

### COC(=O)c1nc(C(C)C)co1

COC(=O)c1[nH+]c(C(C)C)co1: N; 217.6
COC(=[OH+])c1nc(C(C)C)co1: O; 203.6
C[OH+]C(=O)c1nc(C(C)C)co1: O; 185.1

### COC(=O)c1nc(C(F)(F)F)co1

COC(=O)c1[nH+]c(C(F)(F)F)co1: N; 201.4
COC(=[OH+])c1nc(C(F)(F)F)co1: O; 192.8
C[OH+]C(=O)c1nc(C(F)(F)F)co1: O; 174.2

### COC(=O)c1nc(C)co1

COC(=O)c1[nH+]c(C)co1: N; 215.8
COC(=[OH+])c1nc(C)co1: O; 202.8
C[OH+]C(=O)c1nc(C)co1: O; 184.0